Geometry and vibrations, computed (gas phase, Å, at the energy minimum)

**C=CC/C=C\C(=O)CS(C)(=O)=O, C8H12O3S**

Frequencies (harmonic, cm-1): 23, 34, 54, 70, 89, 136, 180, 198, 216, 256, 268, 341, 374, 390, 440, 458, 468, 504, 607, 650, 711, 743, 765, 831, 863, 912, 927, 936, 963, 979, 988, 1010, 1020, 1035, 1086, 1143, 1188, 1216, 1237, 1258, 1282, 1311, 1321, 1358, 1381, 1443, 1448, 1455, 1458, 1463, 1483, 1664, 1690, 1730, 3056, 3066, 3080, 3114, 3144, 3155, 3157, 3170, 3172, 3183, 3192, 3238
Zero-point energy: 119.8 kcal/mol
Entropy at 298.15 K (vibrations below 60 cm^-1 counted as 60): 487.9 J/(mol K)
Rotational constants (GHz): 2.052, 0.358, 0.348

24
C8H12O3S
H 1.3064 2.4361 0.4481
C -1.3140 -1.5541 -0.2972
H -2.8482 -1.6589 -3.7017
O 2.0375 1.4442 3.7306
O -0.2038 1.5114 2.6608
C -2.4352 -0.6875 -3.4627
H 1.3251 -0.9173 2.5282
S 1.2206 1.3818 2.5567
H -1.0140 -0.9472 1.6906
H -1.3099 -2.6290 -2.1274
H 2.6122 -0.2063 1.5105
C 1.8084 2.5759 1.4007
O 1.1478 0.0367 -0.5617
H -2.2831 -1.9635 -0.0348
C 0.7116 -0.3532 0.5066
H -2.8167 0.1631 -4.0083
C -1.4877 -0.5484 -2.5378
C -0.6132 -0.9692 0.6862
C -0.9198 -1.6882 -1.7382
C 1.5540 -0.1803 1.7592
H -1.0851 0.4307 -2.3080
H 0.1645 -1.6876 -1.8334
H 1.5581 3.5418 1.8330
H 2.8842 2.4689 1.2998

**CC(=O)CC(=O)/C=C\CC(C)(C)C, C11H18O2**

Frequencies (harmonic, cm-1): 16, 27, 47, 50, 67, 115, 147, 193, 196, 234, 267, 281, 290, 318, 344, 371, 378, 406, 421, 450, 478, 519, 552, 651, 705, 751, 803, 844, 853, 912, 920, 942, 951, 955, 963, 998, 1018, 1028, 1051, 1061, 1091, 1118, 1190, 1200, 1240, 1255, 1274, 1283, 1285, 1328, 1346, 1399, 1402, 1404, 1429, 1459, 1469, 1478, 1484, 1485, 1486, 1492, 1494, 1512, 1514, 1524, 1667, 1734, 1776, 3022, 3024, 3026, 3030, 3042, 3077, 3097, 3100, 3102, 3103, 3106, 3112, 3115, 3128, 3146, 3150, 3166, 3178
Zero-point energy: 168.9 kcal/mol
Entropy at 298.15 K (vibrations below 60 cm^-1 counted as 60): 520.6 J/(mol K)
Rotational constants (GHz): 1.895, 0.335, 0.319

31
C11H18O2
H 1.9512 1.3384 -2.6168
C 0.2986 0.3908 -1.6049
H -0.4400 -2.9217 3.2490
C 0.9770 0.9211 -2.8637
H -1.7160 0.2208 1.8795
H 1.0688 0.0942 -3.5636
C 0.3889 1.2856 -0.4308
H -0.6308 1.1802 -5.2418
C -0.8830 -0.1386 1.2680
C -0.9873 -2.1937 2.6486
H 0.9107 2.2183 -0.6055
H 0.0465 1.8317 1.5279
H -0.2053 0.1424 3.9132
O -0.2832 -0.6768 -1.6263
O 0.3415 3.1959 -3.1839
H 1.6408 -2.4336 1.9187
C 0.5636 -0.3691 3.3309
C -0.0476 -1.1039 2.1398
H 0.6415 -2.2937 0.4636
H -1.5868 0.8040 -3.8210
H -1.6697 2.4427 -4.5380
H -1.4536 -2.7226 1.8165
H -1.7784 -1.7691 3.2689
C 0.1196 2.0355 -3.4455
C -1.0259 1.5982 -4.3149
C 1.0595 -1.7429 1.3058
H 1.2992 0.3694 3.0110
H 1.7413 -0.9888 0.9107
C -0.1222 1.0543 0.7897
H 1.0694 -1.0765 3.9892
H -1.2884 -0.6926 0.4256